**Conformers of O=S(=O)(c1ccccc1)c1cccc(/N=C/c2nnns2)c1, computed (gas phase, atoms numbered as in the SMILES, hydrogens last, machine-learned potential, ±0.1 kcal/mol)**

conformer: shape, relative energy (kcal/mol)
1: O1-S2-C4-C5 -19°; O1-S2-C10-C11 30°; C13-C14-N15-C16 -144°; N15-C16-C17-N18 180°, 0.00
2: O1-S2-C4-C5 30°; O1-S2-C10-C11 -17°; C13-C14-N15-C16 144°; N15-C16-C17-N18 -179°, 0.02
3: O1-S2-C4-C5 -26°; O1-S2-C10-C11 -159°; C13-C14-N15-C16 -39°; N15-C16-C17-N18 180°, 0.33
4: O1-S2-C4-C5 18°; O1-S2-C10-C11 149°; C13-C14-N15-C16 39°; N15-C16-C17-N18 179°, 0.35
5: O1-S2-C4-C5 29°; O1-S2-C10-C11 163°; C13-C14-N15-C16 40°; N15-C16-C17-N18 -180°, 0.37